## Geometry (computed, gas phase, Å, at the energy minimum)

23
C10H10ClNO
O 3.7728 -0.8551 1.3315
C 0.2681 -0.3972 1.8632
H 0.6169 1.5562 0.9859
C -0.3915 0.3908 -0.4727
H -0.1490 -1.3306 1.4854
H -3.0023 2.0628 -1.8774
H -1.3641 -1.7408 -2.9397
H 2.4279 0.3969 -0.4852
C -1.3274 1.3964 -0.6947
N 1.9237 0.0494 0.3128
C 0.5919 0.5101 0.6604
H 1.8872 0.1216 3.2317
H -0.4621 0.0600 2.5262
C -2.2770 0.1471 -2.5016
C -0.4106 -0.7404 -1.2886
C 2.6075 -0.5273 1.3484
H 1.7300 -1.6164 2.9915
C 1.6290 -0.6507 2.5053
H -1.3170 2.2833 -0.0743
Cl -3.4483 -0.0069 -3.7665
H 0.3191 -1.5237 -1.1323
C -1.3480 -0.8679 -2.3044
C -2.2767 1.2822 -1.7050
SMILES: O=C1CC[C@H](c2ccc(Cl)cc2)N1